# Conformers of C#Cc1cccc2ncc(CN)c(B(O)O)c12 (calculated, isolated molecules, atoms numbered as in the SMILES, hydrogens last, ±0.004 eV)

| conformer | shape | relative energy (eV) |
| --- | --- | --- |
| 1 | C9-C10-C11-N12 108°; C10-C11-N12-H25 -58°; C10-C13-B14-O15 58°; C13-B14-O15-H27 -7°; C13-B14-O16-H28 -13°; hydrogen bond O15-H···N12 1.93 Å | 0.000 |
| 2 | C9-C10-C11-N12 94°; C10-C11-N12-H25 -58°; C10-C13-B14-O15 74°; C13-B14-O15-H27 -174°; C13-B14-O16-H28 -11° | 0.061 |
| 3 | C9-C10-C11-N12 58°; C10-C11-N12-H25 -176°; C10-C13-B14-O15 -83°; C13-B14-O15-H27 177°; C13-B14-O16-H28 12° | 0.127 |
| 4 | C9-C10-C11-N12 61°; C10-C11-N12-H25 68°; C10-C13-B14-O15 -85°; C13-B14-O15-H27 -9°; C13-B14-O16-H28 12° | 0.147 |